## Calculated isomers (isolated molecules, 298.15 K, from a machine-learned potential, ±0.2 kcal/mol)

### C10H11NO3

isomer: relative enthalpy (kcal/mol)
C=CCCC(=O)O/N=C\c1ccco1: 0.0
C=CCCC(=O)O/N=C/c1ccco1: 1.5

### C7H12N2O3

NC(=O)[C@@H]1CCC[C@@H](ON=O)C1: 0.0
NC(=O)[C@@H]1CCC[C@H](ON=O)C1: 0.6